## Electron affinities of radicals, computed (isolated molecules, 298.15 K, ±0.5 kcal/mol)

| radical | anion | electron affinity (kcal/mol) |
| --- | --- | --- |
| [CH2]C(=O)Nc1cc(N)on1 | [CH2-]C(=O)Nc1cc(N)on1 | 46.7 |
| CC(=O)[N]c1cc(N)on1 | CC(=O)[N-]c1cc(N)on1 | 68.0 |
| CC(=O)Nc1cc([NH])on1 | CC(=O)Nc1cc([NH-])on1 | 54.0 |
| [CH2]C(=O)Nc1cc(S(C)(=O)=O)on1 | [CH2-]C(=O)Nc1cc(S(C)(=O)=O)on1 | 57.4 |
| CC(=O)[N]c1cc(S(C)(=O)=O)on1 | CC(=O)[N-]c1cc(S(C)(=O)=O)on1 | 83.2 |
| [CH2]S(=O)(=O)c1cc(NC(C)=O)no1 | [CH2-]S(=O)(=O)c1cc(NC(C)=O)no1 | 67.3 |